Enthalpies of isomers (calculated, isolated molecules, 298.15 K)

**C3H4Cl2S (±0.7 kJ/mol)**

isomer	ΔH relative to the lowest isomer listed (kJ/mol)
Cl[C@H]1C[C@@H](Cl)S1	0.0
Cl[C@H]1C[C@H](Cl)S1	0.2

**C10H7F3N2O (±3 kJ/mol)**

isomer	ΔH relative to the lowest isomer listed (kJ/mol)
NC(=O)c1c[nH]c2cc(C(F)(F)F)ccc12	0.0
NC(=O)c1ccc2c(C(F)(F)F)c[nH]c2c1	0.2
CC(=O)c1nc2ccc(C(F)(F)F)cc2[nH]1	28.7
O=C(CC(F)(F)F)c1nc2ccccc2[nH]1	39.5
CC(=O)c1ccc2nc(C(F)(F)F)[nH]c2c1	57.5
FC(F)(F)c1cc(Oc2ccccc2)[nH]n1	192.8

**C10H15FN3O2PS2 (±1.2 kJ/mol)**

isomer	ΔH relative to the lowest isomer listed (kJ/mol)
C=C[C@]1(F)Sc2nsnc2[C@H]1[C@@H](NO)[C@H](O)P(C)C	0.0
C=C[C@]1(F)Sc2nsnc2[C@H]1[C@H](NO)[C@H](O)P(C)C	5.1
C=C[C@]1(F)Sc2nsnc2[C@@H]1[C@H](NO)[C@H](O)P(C)C	5.7
C=C[C@]1(F)Sc2nsnc2[C@@H]1[C@H](NO)[C@@H](O)P(C)C	8.5

**C18H21NO2 (±4 kJ/mol)**

isomer	ΔH relative to the lowest isomer listed (kJ/mol)
CCc1cc(OC(=O)C2CCCCC2)c2ccccc2n1	0.0
CC(C)(C)c1cccc(C(=O)Nc2coc3c2CCC3)c1	105.7
NC(=O)c1ccc(C#C[C@H]2CCCC[C@@H]3CC[C@@H]32)cc1O	197.5
CCc1cccc(Cc2cccc([C@H](/C=N/O)CO)c2)c1	225.6
O=[N+]([O-])[C@H]1CCCCC[C@@H]1Cc1ccc2ccccc2c1	275.8